**Electron affinities of radicals (calculated, gas phase, 298.15 K, ±0.5 kcal/mol)**

| radical | anion | electron affinity (kcal/mol) |
| --- | --- | --- |
| [O]N=CC[SiH3] | [O-]N=CC[SiH3] | 41.0 |
| [O]N=CCc1ccco1 | [O-]N=CCc1ccco1 | 39.9 |
| [O]N=CCc1cccs1 | [O-]N=CCc1cccs1 | 41.2 |
| [C]#CC(=O)CC(=C)C | [C-]#CC(=O)CC(=C)C | 86.5 |
| C#CC(=O)[CH]C(=C)C | C#CC(=O)[CH-]C(=C)C | 49.8 |